Conformers, calculated (isolated molecules, atoms numbered as in the SMILES, hydrogens last, from a machine-learned potential, ±0.1 kcal/mol)

N[C@H]1CCC[C@H]1O:

| conformer | shape | ΔE (kcal/mol) |
| --- | --- | --- |
| 1 | H8-N1-C2-C3 42°; C5-C6-O7-H18 147°; hydrogen bond O7-H···N1 2.13 Å | 0.00 |
| 2 | H8-N1-C2-C3 90°; C5-C6-O7-H18 171° | 1.33 |
| 3 | H8-N1-C2-C3 -33°; C5-C6-O7-H18 87°; hydrogen bond O7-H···N1 2.13 Å | 1.76 |
| 4 | H8-N1-C2-C3 175°; C5-C6-O7-H18 -62° | 2.49 |
| 5 | H8-N1-C2-C3 78°; C5-C6-O7-H18 -164° | 3.02 |

18
N[C@H]1CCC[C@H]1O conformer 1, 0.00 kcal/mol
N -2.11 -0.30 0.18
C -0.78 0.28 0.39
C 0.19 -0.72 1.01
C 1.58 -0.37 0.44
C 1.34 0.76 -0.58
C -0.12 0.63 -0.95
O -0.27 -0.46 -1.84
H -2.38 -0.86 0.97
H -2.81 0.42 0.07
H -0.81 1.19 0.99
H -0.10 -1.73 0.70
H 0.16 -0.69 2.10
H 2.28 -0.06 1.21
H 2.02 -1.23 -0.06
H 1.98 0.69 -1.46
H 1.50 1.74 -0.13
H -0.54 1.54 -1.40
H -1.14 -0.84 -1.64

18
N[C@H]1CCC[C@H]1O conformer 2, 1.33 kcal/mol
N 0.21 -0.78 2.01
C 0.38 0.06 0.83
C 1.05 -0.59 -0.39
C 0.70 0.38 -1.52
C -0.75 0.81 -1.21
C -0.97 0.54 0.28
O -1.94 -0.50 0.40
H 1.00 -0.71 2.62
H 0.12 -1.75 1.74
H 0.96 0.94 1.12
H 0.58 -1.56 -0.57
H 2.12 -0.75 -0.25
H 1.37 1.24 -1.47
H 0.81 -0.06 -2.51
H -0.93 1.85 -1.47
H -1.46 0.20 -1.77
H -1.32 1.42 0.82
H -1.94 -0.74 1.34

18
N[C@H]1CCC[C@H]1O conformer 3, 1.76 kcal/mol
N 1.04 1.49 -0.08
C -0.28 0.93 -0.36
C -0.30 -0.22 -1.37
C 0.22 -1.44 -0.58
C -0.04 -1.11 0.91
C -0.78 0.24 0.92
O -0.58 1.01 2.07
H 1.76 0.77 -0.13
H 1.28 2.19 -0.76
H -0.93 1.75 -0.64
H -1.33 -0.39 -1.69
H 0.29 -0.00 -2.26
H -0.28 -2.35 -0.89
H 1.28 -1.59 -0.75
H 0.89 -0.98 1.46
H -0.61 -1.88 1.42
H -1.86 0.07 0.83
H 0.23 1.51 1.89

18
N[C@H]1CCC[C@H]1O conformer 4, 2.49 kcal/mol
N 0.06 -0.06 2.28
C -0.34 0.27 0.93
C 0.70 1.14 0.21
C 0.43 0.94 -1.30
C -0.62 -0.19 -1.39
C -0.54 -0.89 -0.04
O 0.62 -1.71 0.07
H -0.68 -0.56 2.76
H 0.85 -0.69 2.24
H -1.29 0.81 0.98
H 1.69 0.77 0.47
H 0.63 2.18 0.53
H 0.06 1.85 -1.77
H 1.35 0.67 -1.82
H -1.62 0.22 -1.52
H -0.44 -0.87 -2.22
H -1.44 -1.48 0.19
H 0.57 -2.39 -0.61

N[C@H]1CCC[C@@H]1O:

| conformer | shape | ΔE (kcal/mol) |
| --- | --- | --- |
| 1 | H8-N1-C2-C3 74°; C5-C6-O7-H18 -164° | 0.00 |
| 2 | H8-N1-C2-C3 62°; C5-C6-O7-H18 -176° | 1.03 |
| 3 | H8-N1-C2-C3 69°; C5-C6-O7-H18 74° | 1.18 |
| 4 | H8-N1-C2-C3 -173°; C5-C6-O7-H18 -50° | 1.56 |
| 5 | H8-N1-C2-C3 -173°; C5-C6-O7-H18 60° | 2.09 |

18
N[C@H]1CCC[C@@H]1O conformer 1, 0.00 kcal/mol
N -1.67 0.98 -1.00
C -0.81 0.24 -0.09
C -0.43 -1.20 -0.41
C 0.80 -1.46 0.49
C 1.36 -0.07 0.87
C 0.54 0.92 0.04
O 0.49 2.19 0.64
H -2.63 0.67 -0.95
H -1.36 0.84 -1.96
H -1.28 0.29 0.90
H -1.24 -1.90 -0.25
H -0.15 -1.25 -1.47
H 0.50 -2.01 1.38
H 1.54 -2.07 -0.02
H 2.43 0.03 0.69
H 1.18 0.16 1.92
H 0.97 1.00 -0.97
H -0.23 2.66 0.20

18
N[C@H]1CCC[C@@H]1O conformer 2, 1.03 kcal/mol
N -1.12 1.06 1.09
C -0.96 0.22 -0.09
C 0.07 0.85 -1.03
C 1.42 0.59 -0.33
C 1.20 -0.67 0.54
C -0.26 -1.07 0.34
O -0.30 -2.04 -0.71
H -1.47 1.98 0.82
H -1.80 0.66 1.72
H -1.90 -0.00 -0.61
H -0.12 1.90 -1.20
H 0.03 0.33 -1.99
H 2.22 0.45 -1.06
H 1.69 1.43 0.30
H 1.84 -1.50 0.25
H 1.38 -0.45 1.59
H -0.71 -1.49 1.25
H -1.21 -2.25 -0.89

18
N[C@H]1CCC[C@@H]1O conformer 3, 1.18 kcal/mol
N 0.59 0.22 2.12
C -0.12 0.27 0.86
C 0.40 1.34 -0.09
C -0.07 0.88 -1.49
C -0.41 -0.62 -1.34
C 0.09 -0.99 0.05
O -0.60 -2.07 0.67
H 0.39 1.04 2.68
H 0.26 -0.58 2.66
H -1.21 0.39 0.98
H 1.49 1.35 -0.02
H 0.04 2.34 0.17
H -0.94 1.44 -1.82
H 0.71 1.05 -2.23
H 0.03 -1.23 -2.12
H -1.49 -0.78 -1.36
H 1.17 -1.19 0.04
H -0.33 -2.89 0.25

18
N[C@H]1CCC[C@@H]1O conformer 4, 1.56 kcal/mol
N -1.07 1.23 1.58
C -0.29 0.25 0.84
C -1.14 -0.80 0.15
C -0.21 -1.43 -0.92
C 1.02 -0.50 -1.01
C 0.58 0.77 -0.31
O 1.62 1.64 0.10
H -0.46 1.96 1.92
H -1.74 1.67 0.96
H 0.39 -0.24 1.55
H -1.55 -1.53 0.85
H -1.98 -0.31 -0.33
H 0.09 -2.44 -0.63
H -0.72 -1.51 -1.88
H 1.36 -0.33 -2.03
H 1.86 -0.93 -0.45
H -0.05 1.37 -0.97
H 2.27 1.12 0.58

N[C@H]1CCC[C@@H]1S:

| conformer | shape | ΔE (kcal/mol) |
| --- | --- | --- |
| 1 | H8-N1-C2-C3 68°; C5-C6-S7-H18 -57° | 0.00 |
| 2 | H8-N1-C2-C3 178°; C5-C6-S7-H18 -172° | 0.93 |
| 3 | H8-N1-C2-C3 67°; C5-C6-S7-H18 79° | 0.96 |
| 4 | H8-N1-C2-C3 -54°; C5-C6-S7-H18 60° | 2.11 |
| 5 | H8-N1-C2-C3 68°; C5-C6-S7-H18 42° | 2.30 |

18
N[C@H]1CCC[C@@H]1S conformer 1, 0.00 kcal/mol
N -2.09 0.68 -0.31
C -0.80 0.27 0.22
C -0.61 -1.24 0.24
C 0.91 -1.44 0.34
C 1.54 -0.12 -0.19
C 0.35 0.71 -0.67
S 0.61 2.49 -0.77
H -2.84 0.40 0.31
H -2.12 1.69 -0.38
H -0.60 0.66 1.23
H -0.99 -1.64 -0.70
H -1.16 -1.73 1.05
H 1.24 -2.30 -0.23
H 1.21 -1.61 1.38
H 2.27 -0.28 -0.98
H 2.05 0.41 0.62
H 0.08 0.43 -1.70
H 0.95 2.65 0.52

18
N[C@H]1CCC[C@@H]1S conformer 2, 0.93 kcal/mol
N -1.30 -0.91 1.06
C -0.84 -0.42 -0.24
C -0.73 1.10 -0.19
C 0.59 1.39 0.54
C 1.39 0.07 0.52
C 0.61 -0.87 -0.40
S 1.22 -0.62 -2.10
H -1.41 -1.92 1.04
H -2.21 -0.52 1.27
H -1.46 -0.76 -1.07
H -1.60 1.54 0.31
H -0.70 1.49 -1.21
H 1.14 2.19 0.04
H 0.41 1.71 1.56
H 1.41 -0.37 1.52
H 2.42 0.20 0.20
H 0.75 -1.92 -0.14
H 0.31 -1.38 -2.72

18
N[C@H]1CCC[C@@H]1S conformer 3, 0.96 kcal/mol
N 0.91 -1.92 -0.64
C 0.64 -0.67 0.05
C 1.10 0.55 -0.75
C 0.28 1.73 -0.18
C -0.93 1.08 0.54
C -0.86 -0.40 0.18
S -1.59 -1.53 1.40
H 1.90 -2.08 -0.71
H 0.51 -2.69 -0.12
H 1.08 -0.62 1.06
H 0.85 0.37 -1.79
H 2.17 0.71 -0.68
H -0.03 2.40 -0.98
H 0.87 2.31 0.52
H -1.88 1.52 0.24
H -0.84 1.19 1.62
H -1.31 -0.61 -0.79
H -2.87 -1.35 1.05

18
N[C@H]1CCC[C@@H]1S conformer 4, 2.11 kcal/mol
N -1.80 -0.85 0.76
C -0.45 -1.02 0.23
C -0.41 -0.58 -1.24
C 0.13 0.87 -1.25
C 0.38 1.23 0.22
C 0.59 -0.12 0.91
S 2.23 -0.83 0.56
H -2.13 0.10 0.61
H -1.82 -1.02 1.76
H -0.19 -2.07 0.35
H -1.40 -0.67 -1.68
H 0.26 -1.23 -1.81
H 1.06 0.92 -1.81
H -0.57 1.56 -1.71
H -0.50 1.71 0.66
H 1.22 1.91 0.36
H 0.45 -0.08 1.99
H 2.95 0.18 1.07

N[C@H]1CCC[C@@H]1[N+](=O)[O-]:

| conformer | shape | ΔE (kcal/mol) |
| --- | --- | --- |
| 1 | H10-N1-C2-C3 57°; C5-C6-N7-O8 -26° | 0.00 |
| 2 | H10-N1-C2-C3 59°; C5-C6-N7-O8 123° | 0.69 |
| 3 | H10-N1-C2-C3 -173°; C5-C6-N7-O8 161° | 1.05 |
| 4 | H10-N1-C2-C3 -39°; C5-C6-N7-O8 168° | 1.52 |

19
N[C@H]1CCC[C@@H]1[N+](=O)[O-] conformer 1, 0.00 kcal/mol
N 1.86 0.13 0.77
C 0.47 0.59 0.69
C 0.21 1.18 -0.69
C 0.10 -0.04 -1.62
C -0.33 -1.22 -0.73
C -0.40 -0.67 0.70
N -1.79 -0.26 1.09
O -2.57 0.07 0.21
O -2.04 -0.23 2.28
H 2.49 0.90 0.56
H 2.08 -0.18 1.71
H 0.19 1.27 1.50
H 0.99 1.88 -0.99
H -0.73 1.72 -0.67
H -0.61 0.14 -2.42
H 1.07 -0.25 -2.08
H 0.41 -2.01 -0.75
H -1.29 -1.63 -1.02
H -0.10 -1.37 1.47

19
N[C@H]1CCC[C@@H]1[N+](=O)[O-] conformer 2, 0.69 kcal/mol
N -1.84 1.19 -0.14
C -0.81 0.17 -0.31
C 0.14 0.47 -1.46
C 1.35 -0.43 -1.18
C 1.38 -0.63 0.36
C 0.16 0.15 0.87
N -0.46 -0.49 2.07
O -0.57 0.19 3.08
O -0.84 -1.65 1.96
H -2.38 1.27 -0.99
H -2.48 0.93 0.59
H -1.21 -0.84 -0.42
H 0.42 1.53 -1.41
H -0.31 0.29 -2.43
H 1.23 -1.39 -1.67
H 2.28 0.01 -1.55
H 2.29 -0.26 0.82
H 1.27 -1.68 0.62
H 0.39 1.16 1.18

19
N[C@H]1CCC[C@@H]1[N+](=O)[O-] conformer 3, 1.05 kcal/mol
N 1.70 -1.15 -0.51
C 0.76 -0.63 0.47
C 0.93 0.88 0.60
C 0.16 1.47 -0.59
C -0.91 0.42 -0.96
C -0.71 -0.75 -0.01
N -1.59 -0.65 1.21
O -1.76 -1.69 1.84
O -2.03 0.44 1.52
H 1.53 -2.13 -0.70
H 1.64 -0.65 -1.38
H 0.91 -1.16 1.41
H 1.98 1.16 0.62
H 0.48 1.22 1.54
H -0.30 2.43 -0.33
H 0.82 1.65 -1.43
H -0.78 0.06 -1.98
H -1.92 0.81 -0.88
H -0.92 -1.73 -0.42

19
N[C@H]1CCC[C@@H]1[N+](=O)[O-] conformer 4, 1.52 kcal/mol
N -2.02 0.38 -0.39
C -0.80 0.62 0.37
C -0.30 -0.58 1.18
C 0.38 -1.50 0.14
C 0.71 -0.59 -1.07
C 0.34 0.82 -0.65
N 1.47 1.51 0.06
O 1.35 2.71 0.24
O 2.42 0.83 0.45
H -2.02 -0.55 -0.80
H -2.82 0.42 0.23
H -0.94 1.52 0.96
H 0.44 -0.25 1.91
H -1.11 -1.06 1.71
H 1.27 -1.96 0.55
H -0.29 -2.31 -0.16
H 0.10 -0.85 -1.94
H 1.75 -0.66 -1.37
H 0.05 1.49 -1.45

N[C@H]1CCC[C@H]1c1ccccc1:

| conformer | shape | ΔE (kcal/mol) |
| --- | --- | --- |
| 1 | H13-N1-C2-C3 64°; C5-C6-C7-C8 39° | 0.00 |
| 2 | H13-N1-C2-C3 62°; C5-C6-C7-C8 -154° | 0.87 |
| 3 | H13-N1-C2-C3 -52°; C5-C6-C7-C8 173° | 1.30 |
| 4 | H13-N1-C2-C3 179°; C5-C6-C7-C8 29° | 3.05 |
| 5 | H13-N1-C2-C3 72°; C5-C6-C7-C8 -132° | 3.10 |

N[C@H]1CCC[C@@H]1c1ccccc1:

| conformer | shape | ΔE (kcal/mol) |
| --- | --- | --- |
| 1 | H13-N1-C2-C3 -177°; C5-C6-C7-C8 -55° | 0.00 |
| 2 | H13-N1-C2-C3 -178°; C5-C6-C7-C8 -55° | 0.01 |
| 3 | H13-N1-C2-C3 64°; C5-C6-C7-C8 158° | 1.01 |
| 4 | H13-N1-C2-C3 -52°; C5-C6-C7-C8 138° | 1.66 |